Bond dissociation enthalpies, computed (isolated molecules, 298.15 K, some bonds left out, ±0.5 kcal/mol)

CC(C)CN(C)C(=O)CBr:

bond: radicals formed | bond dissociation enthalpy (kcal/mol)
C-Br: [CH2]C(=O)N(C)CC(C)C + [Br] | 65.7
C-C: C[CH]C + [CH2]N(C)C(=O)CBr | 81.3
C-C: CC(C)CN(C)[C]=O + [CH2]Br | 83.0
C-C: [CH3] + C[CH]CN(C)C(=O)CBr | 88.6
C-N: CC(C)C[N]C(=O)CBr + [CH3] | 88.8
C-N: C[N]CC(C)C + O=[C]CBr | 90.4
C-N: [CH2]C(C)C + C[N]C(=O)CBr | 90.8
C-H: [CH2]N(CC(C)C)C(=O)CBr + [H] | 92.3
C-H: CC(C)[CH]N(C)C(=O)CBr + [H] | 94.2
C-H: CC(C)CN(C)C(=O)[CH]Br + [H] | 95.5
C-H: C[C](C)CN(C)C(=O)CBr + [H] | 96.9
C-H: [CH2]C(C)CN(C)C(=O)CBr + [H] | 102.2

COCCCCC(=O)OC:

C-O: [CH3] + COC(=O)CCCC[O] | 82.9
C-O: C[O] + [CH2]CCCC(=O)OC | 85.6
C-C: [CH2]CCOC + [CH2]C(=O)OC | 85.9
C-C: [CH2]OC + [CH2]CCC(=O)OC | 86.6
C-O: COCCCCC([O])=O + [CH3] | 86.8
C-C: [CH2]COC + [CH2]CC(=O)OC | 89.9
C-C: [CH2]CCCOC + CO[C]=O | 93.6
C-H: COCCC[CH]C(=O)OC + [H] | 94.3
C-H: CO[CH]CCCC(=O)OC + [H] | 94.3
C-H: [CH2]OCCCCC(=O)OC + [H] | 96.1
C-H: [CH2]OC(=O)CCCCOC + [H] | 98.6
C-H: COC[CH]CCC(=O)OC + [H] | 99.3
C-O: COCCCC[C]=O + C[O] | 99.5
C-H: COCC[CH]CC(=O)OC + [H] | 100.0

CC(=O)C1CCCC(C(N)=O)N1:

C-C: C[C]=O + NC(=O)C1CCC[CH]N1 | 77.2
C-C: CC(=O)C1CCC[CH]N1 + N[C]=O | 81.9
C-H: CC(=O)C1CCC[C](C(N)=O)N1 + [H] | 84.8
C-C: [CH3] + NC(=O)C1CCCC([C]=O)N1 | 84.8
N-H: CC(=O)C1CCCC(C(N)=O)[N]1 + [H] | 95.1
C-H: [CH2]C(=O)C1CCCC(C(N)=O)N1 + [H] | 96.6
C-H: CC(=O)C1C[CH]CC(C(N)=O)N1 + [H] | 99.2
C-N: CC(=O)C1CCCC([C]=O)N1 + [NH2] | 100.0
C-H: CC(=O)C1[CH]CCC(C(N)=O)N1 + [H] | 100.2
C-H: CC(=O)C1CC[CH]C(C(N)=O)N1 + [H] | 100.9
N-H: CC(=O)C1CCCC(C([NH])=O)N1 + [H] | 114.5

C=Cc1ccc(S(C)(=O)=O)o1:

C-S: C=Cc1ccc([S](=O)=O)o1 + [CH3] | 73.0
C-S: C=Cc1cc[c]o1 + C[S](=O)=O | 86.5
C-H: [CH2]S(=O)(=O)c1ccc(C=C)o1 + [H] | 103.9
C-H: C=[C]c1ccc(S(C)(=O)=O)o1 + [H] | 104.4
C-H: [CH]=Cc1ccc(S(C)(=O)=O)o1 + [H] | 113.1
C-H: C=Cc1[c]cc(S(C)(=O)=O)o1 + [H] | 120.4
C-H: C=Cc1c[c]c(S(C)(=O)=O)o1 + [H] | 121.7
C-C: [CH]=C + CS(=O)(=O)c1cc[c]o1 | 126.8

CS(=O)(=O)n1cccc1:

N-S: C[S](=O)=O + C1=C[N]C=C1 | 63.7
C-S: [CH3] + O=[S](=O)n1cccc1 | 76.8
C-H: [CH2]S(=O)(=O)n1cccc1 + [H] | 104.3
C-H: CS(=O)(=O)n1c[c]cc1 + [H] | 119.5
C-H: CS(=O)(=O)n1[c]ccc1 + [H] | 121.6

CC(C)CC(=O)NCC1CC1:

C-C: C[CH]C + [CH2]C(=O)NCC1CC1 | 85.5
C-C: [CH2]C(C)C + O=[C]NCC1CC1 | 88.5
C-C: [CH3] + C[CH]CC(=O)NCC1CC1 | 89.4
C-H: CC(C)CC(=O)N[CH]C1CC1 + [H] | 92.8
C-C: [CH2]NC(=O)CC(C)C + [CH]1CC1 | 92.8
C-N: CC(C)CC([NH])=O + [CH2]C1CC1 | 94.0
C-H: CC(C)[CH]C(=O)NCC1CC1 + [H] | 95.3
C-H: C[C](C)CC(=O)NCC1CC1 + [H] | 97.0
C-N: CC(C)C[C]=O + [NH]CC1CC1 | 97.0
C-H: [CH2]C(C)CC(=O)NCC1CC1 + [H] | 101.7
C-H: CC(C)CC(=O)NC[C]1CC1 + [H] | 106.6
N-H: CC(C)CC(=O)[N]CC1CC1 + [H] | 108.2
C-H: CC(C)CC(=O)NCC1[CH]C1 + [H] | 109.2

C[Si](C)(C)c1cc(CC(=O)O)n[nH]1:

C-C: [CH2]c1cc([Si](C)(C)C)[nH]n1 + O=[C]O | 82.6
C-H: C[Si](C)(C)c1cc([CH]C(=O)O)n[nH]1 + [H] | 84.6
C-Si: [CH3] + C[Si](C)c1cc(CC(=O)O)n[nH]1 | 92.2
C-H: [CH2][Si](C)(C)c1cc(CC(=O)O)n[nH]1 + [H] | 101.0
C-C: C[Si](C)(C)c1c[c]n[nH]1 + [CH2]C(=O)O | 104.6
N-H: C[Si](C)(C)C1=CC(CC(=O)O)=N[N]1 + [H] | 106.8
O-H: C[Si](C)(C)c1cc(CC([O])=O)n[nH]1 + [H] | 109.4
C-O: C[Si](C)(C)c1cc(C[C]=O)n[nH]1 + [OH] | 109.5
C-Si: C[Si](C)C + O=C(O)Cc1c[c][nH]n1 | 113.2
C-H: C[Si](C)(C)c1[c]c(CC(=O)O)n[nH]1 + [H] | 120.5

CC1CCC(c2ccccc2)C(C(C)C)C1:

C-C: CC1C[CH]C(c2ccccc2)CC1 + C[CH]C | 85.7
C-C: C[CH]C1CC(C)CCC1c1ccccc1 + [CH3] | 86.9
C-C: [CH3] + CC(C)C1C[CH]CCC1c1ccccc1 | 89.5
C-H: CC1CC[C](c2ccccc2)C(C(C)C)C1 + [H] | 91.7
C-H: C[C](C)C1CC(C)CCC1c1ccccc1 + [H] | 95.4
C-H: CC1CCC(c2ccccc2)[C](C(C)C)C1 + [H] | 97.3
C-H: C[C]1CCC(c2ccccc2)C(C(C)C)C1 + [H] | 97.4
C-H: CC1C[CH]C(c2ccccc2)C(C(C)C)C1 + [H] | 98.9
C-H: CC1[CH]CC(c2ccccc2)C(C(C)C)C1 + [H] | 99.2
C-H: CC1[CH]C(C(C)C)C(c2ccccc2)CC1 + [H] | 100.4
C-H: [CH2]C(C)C1CC(C)CCC1c1ccccc1 + [H] | 101.1
C-H: [CH2]C1CCC(c2ccccc2)C(C(C)C)C1 + [H] | 102.0
C-C: CC1CC[CH]C(C(C)C)C1 + [c]1ccccc1 | 102.1
C-H: CC1CCC(c2[c]cccc2)C(C(C)C)C1 + [H] | 111.9
C-H: CC1CCC(c2c[c]ccc2)C(C(C)C)C1 + [H] | 112.4
C-H: CC1CCC(c2cc[c]cc2)C(C(C)C)C1 + [H] | 112.9